# Isomers (computed, isolated molecules, 298.15 K, ±0.2 kcal/mol)

## C8H9NO2

| isomer | enthalpy above the lowest of these (kcal/mol) |
| --- | --- |
| C/C(=N\O)Oc1ccccc1 | 0.0 |
| C/C(=N/O)Oc1ccccc1 | 0.8 |

## C11H11NO

| isomer | enthalpy above the lowest of these (kcal/mol) |
| --- | --- |
| N#CC/C=C/c1cccc(CO)c1 | 0.0 |
| N#CC/C=C\c1cccc(CO)c1 | 2.0 |